One bond to hydrogen stretched or pressed, computed positions (Å) and forces (eV/Å, ±0.009). Atoms in the order of the SMILES, hydrogens last

molecule,bond,relaxed length (Å),length (Å),"force on H, away from its neighbour (eV/Å)",energy above the relaxed shape (eV)
CC(=O)[C@@H]1C[C@@H]1C(=O)O,C5–H14,1.079,1.402,-4.779,1.048
C=CCC(=O)/C=C(/O)OC,C10–H20,1.085,0.999,3.793,0.151
CCC(=O)C(=O)[C@@H]1CO1,C1–H11,1.089,1.001,3.759,0.150
C=C[C@@H](CCO)C(=O)O,C5–H16,1.094,1.202,-2.503,0.151
CC(=O)O[C@@H](S)Cc1ccc(F)cc1,C7–H20,1.089,1.199,-2.644,0.161
CO/C=C\C#N,C1–H7,1.083,0.955,6.511,0.370

CC(=O)[C@@H]1C[C@@H]1C(=O)O:

17
positions, forces
C -1.742 0.447 1.777 0.024 0.028 0.032
C -1.084 0.166 0.460 -0.061 0.001 -0.052
O -1.701 -0.345 -0.461 0.035 0.019 0.029
C 0.336 0.573 0.337 0.094 0.176 0.010
C 0.842 1.034 -1.006 2.588 3.344 0.095
C 1.398 -0.226 -0.431 0.096 0.161 -0.065
C 1.242 -1.561 -1.100 0.033 -0.029 -0.035
O 2.179 -2.313 -1.140 -0.007 0.008 0.003
O 0.087 -1.861 -1.694 -0.011 0.006 0.005
H -1.669 1.511 2.007 -0.004 -0.029 -0.008
H -1.213 -0.089 2.566 -0.008 0.010 -0.011
H -2.782 0.140 1.749 -0.012 -0.006 -0.005
H 0.734 1.078 1.206 -0.012 -0.035 -0.003
H 1.666 2.168 -1.045 -2.835 -3.847 0.078
H 0.140 0.928 -1.820 0.085 0.215 -0.092
H 2.375 -0.154 0.019 0.001 -0.019 0.027
H -0.619 -1.237 -1.433 -0.008 -0.003 -0.005

C=CCC(=O)/C=C(/O)OC:

20
positions, forces
C 1.588 1.137 1.453 -0.001 0.012 -0.005
C 1.047 -0.019 1.832 0.013 -0.031 0.020
C -0.423 -0.319 1.819 -0.012 0.005 0.004
C -0.689 -1.598 1.043 0.008 0.010 -0.033
O -0.806 -2.653 1.647 -0.004 -0.019 0.009
C -0.741 -1.604 -0.416 -0.006 -0.028 0.027
C -0.664 -0.561 -1.269 0.003 0.029 0.012
O -0.656 -0.707 -2.611 -0.001 -0.001 -0.011
O -0.624 0.711 -0.894 -0.022 -0.056 0.082
C -0.118 1.665 -1.833 2.221 -0.206 2.820
H 2.656 1.300 1.501 -0.009 -0.001 -0.004
H 0.971 1.952 1.098 0.008 0.007 0.000
H 1.688 -0.818 2.189 -0.004 0.009 -0.004
H -0.973 0.522 1.406 -0.007 0.007 0.000
H -0.767 -0.518 2.834 0.010 0.001 -0.006
H -0.860 -2.588 -0.850 -0.004 0.013 0.006
H -0.652 -1.646 -2.812 0.006 0.013 -0.007
H -0.093 2.605 -1.293 0.048 -0.014 0.041
H 0.886 1.391 -2.149 0.052 0.011 0.056
H -0.718 1.738 -2.628 -2.300 0.244 -3.007

CCC(=O)C(=O)[C@@H]1CO1:

17
positions, forces
C -0.818 1.664 2.051 -0.543 2.783 -2.147
C -0.082 1.467 0.740 0.003 0.060 -0.051
C -0.506 0.227 0.009 0.040 0.019 -0.021
O -1.319 -0.572 0.417 -0.027 -0.026 0.022
C 0.101 0.032 -1.384 -0.006 0.036 -0.018
O -0.063 0.882 -2.230 0.004 -0.037 0.020
C 0.891 -1.204 -1.640 0.013 0.029 -0.003
C 0.521 -2.491 -1.036 -0.036 -0.046 0.021
O 1.572 -1.707 -0.484 0.001 0.006 -0.003
H -1.888 1.755 1.882 0.007 0.057 -0.036
H -0.672 0.884 2.661 0.551 -2.933 2.285
H -0.468 2.565 2.550 -0.020 0.038 -0.052
H -0.221 2.305 0.054 0.010 -0.005 -0.006
H 1.000 1.385 0.889 -0.012 0.002 0.004
H 1.465 -1.185 -2.557 -0.002 -0.004 -0.002
H -0.372 -2.552 -0.430 0.027 0.006 -0.024
H 0.846 -3.389 -1.545 -0.008 0.017 0.009

C=C[C@@H](CCO)C(=O)O:

19
positions, forces
C -1.899 1.977 -0.935 -0.004 -0.015 0.008
C -1.524 0.974 -0.145 0.023 0.008 -0.018
C -0.243 0.216 -0.335 -0.004 -0.019 0.004
C 0.682 0.382 0.886 0.055 0.059 -0.138
C 2.083 -0.184 0.700 0.869 0.668 -1.869
O 2.129 -1.600 0.713 0.025 0.159 -0.063
C -0.490 -1.251 -0.599 0.002 0.033 -0.001
O 0.116 -1.916 -1.404 0.002 -0.016 -0.004
O -1.446 -1.767 0.189 -0.006 0.003 0.015
H -2.816 2.518 -0.757 -0.011 0.005 0.007
H -1.297 2.281 -1.780 0.008 0.006 -0.014
H -2.140 0.678 0.695 -0.018 -0.005 0.020
H 0.275 0.592 -1.218 0.007 0.004 0.006
H 0.767 1.454 1.077 0.003 -0.016 0.002
H 0.220 -0.074 1.764 0.022 -0.021 0.005
H 2.568 0.250 -0.311 -1.007 -0.870 2.120
H 2.706 0.143 1.530 0.046 0.022 -0.089
H 1.843 -1.921 -0.146 -0.006 0.008 0.017
H -1.489 -2.710 -0.014 -0.005 -0.014 -0.007

CC(=O)O[C@@H](S)Cc1ccc(F)cc1:

25
positions, forces
C -2.915 0.667 -1.722 -0.010 0.025 0.001
C -2.552 -0.088 -0.482 -0.050 -0.011 0.057
O -3.227 -0.179 0.511 0.028 0.011 -0.042
O -1.351 -0.688 -0.618 0.050 -0.022 -0.015
C -0.910 -1.459 0.504 0.019 -0.051 0.096
S -1.729 -3.070 0.589 0.000 -0.007 0.003
C 0.586 -1.664 0.330 0.767 -1.377 1.737
C 1.337 -0.361 0.339 0.030 -0.033 0.091
C 1.743 0.208 1.546 -0.014 -0.006 -0.011
C 2.411 1.426 1.579 0.005 0.027 0.042
C 2.666 2.067 0.382 -0.003 -0.005 -0.055
F 3.317 3.242 0.400 0.001 0.006 0.003
C 2.281 1.537 -0.837 -0.007 -0.016 0.053
C 1.612 0.318 -0.847 0.007 -0.013 0.022
H -3.127 -0.045 -2.518 -0.002 -0.004 -0.005
H -3.792 1.275 -1.531 0.013 -0.013 -0.005
H -2.080 1.286 -2.042 0.001 0.003 0.003
H -1.136 -0.907 1.413 -0.002 0.006 0.004
H -2.899 -2.588 1.021 -0.009 0.003 -0.007
H 0.965 -2.367 1.224 -0.854 1.533 -1.978
H 0.756 -2.197 -0.607 0.029 -0.045 0.077
H 1.540 -0.309 2.476 0.008 -0.003 -0.014
H 2.734 1.874 2.507 -0.005 -0.013 -0.022
H 2.505 2.070 -1.748 0.005 0.013 -0.019
H 1.299 -0.110 -1.789 -0.004 -0.007 -0.018

CO/C=C\C#N:

11
positions, forces
C -0.405 0.297 -1.420 0.966 -2.957 5.391
O 0.132 1.293 -0.551 0.053 0.002 0.142
C 0.462 0.941 0.689 -0.004 0.035 -0.048
C 0.387 -0.242 1.328 0.004 0.011 0.022
C -0.088 -1.488 0.832 0.005 -0.004 -0.001
N -0.460 -2.530 0.485 -0.007 -0.011 0.001
H -0.556 0.739 -2.253 -1.037 3.040 -5.664
H -1.341 -0.091 -1.025 0.031 -0.061 0.070
H 0.304 -0.518 -1.554 -0.006 -0.044 0.087
H 0.854 1.790 1.231 -0.002 -0.006 0.000
H 0.730 -0.249 2.351 -0.002 -0.005 0.000